Electron affinities of radicals (calculated, gas phase, 298.15 K, ±1.9 kJ/mol)

| radical | anion | electron affinity (kJ/mol) |
| --- | --- | --- |
| [C]#CCC(=O)N=C | [C-]#CCC(=O)N=C | 333.9 |
| C#C[CH]C(=O)N=C | C#C[CH-]C(=O)N=C | 228.2 |
| [C]#CCC=NC(C)=O | [C-]#CCC=NC(C)=O | 329.6 |
| C#CCC=NC([CH2])=O | C#CCC=NC([CH2-])=O | 209.1 |
| C=CC=NC(=O)[CH]Br | C=CC=NC(=O)[CH-]Br | 238.5 |
| C=C[CH]C(=O)N=C | C=C[CH-]C(=O)N=C | 206.6 |
| C=C[CH]C(=O)N=CBr | C=C[CH-]C(=O)N=CBr | 233.9 |
| [CH2]C(=O)N=CCC=C | C=CCC=NC([CH2-])=O | 199.0 |